Calculated electron affinities of radicals (gas phase, 298.15 K, ±0.5 kcal/mol)

radical,anion,electron affinity (kcal/mol)
[NH]c1cnccc1O,[NH-]c1cnccc1O,46.8
Nc1cnccc1[O],Nc1cnccc1[O-],57.4
[CH2]C(=O)OCC(O)CS,[CH2-]C(=O)OCC(O)CS,56.2
CC(=O)OCC(O)C[S],CC(=O)OCC(O)C[S-],60.6
[O]c1ccccc1Br,[O-]c1ccccc1Br,60.5
COOC(C)CC[NH],COOC(C)CC[NH-],24.7
[CH2]S(=O)(=O)CCF,[CH2-]S(=O)(=O)CCF,57.0
CS(=O)(=O)[CH]CF,CS(=O)(=O)[CH-]CF,62.6
N#CC(=O)[C]1CO1,N#CC(=O)[C-]1CO1,57.1
CCOB([O])O,CCOB([O-])O,74.8